## Conformers (calculated, gas phase, atoms numbered as in the SMILES, hydrogens last, ±0.004 eV)

### CNc1[nH]cc(S)c1/N=C(/Cl)c1ccncc1C(C)=O

conformer: shape | ΔE (eV)
1: C1-N2-C3-N4 -108°; C5-C6-S7-H27 -100°; C6-C8-N9-C10 -60°; N9-C10-C12-C13 126°; C16-C17-C18-C19 -41°; hydrogen bond N2-H···O20 2.27 Å | 0.000
2: C1-N2-C3-N4 -74°; C5-C6-S7-H27 130°; C6-C8-N9-C10 -118°; N9-C10-C12-C13 58°; C16-C17-C18-C19 28°; hydrogen bond N2-H···O20 2.04 Å | 0.045
3: C1-N2-C3-N4 41°; C5-C6-S7-H27 -136°; C6-C8-N9-C10 134°; N9-C10-C12-C13 -55°; C16-C17-C18-C19 -32°; hydrogen bond N2-H···O20 2.02 Å | 0.049
4: C1-N2-C3-N4 -82°; C5-C6-S7-H27 -89°; C6-C8-N9-C10 -120°; N9-C10-C12-C13 56°; C16-C17-C18-C19 34°; hydrogen bond N2-H···O20 2.05 Å | 0.118

### CNc1[nH]cc(S)c1/N=C(\Cl)c1ccncc1C(C)=O

1: C1-N2-C3-N4 -86°; C5-C6-S7-H27 117°; C6-C8-N9-C10 -134°; N9-C10-C12-C13 -63°; C16-C17-C18-C19 -14° | 0.000
2: C1-N2-C3-N4 -58°; C5-C6-S7-H27 -120°; C6-C8-N9-C10 136°; N9-C10-C12-C13 62°; C16-C17-C18-C19 17°; hydrogen bond N2-H···O20 2.16 Å | 0.013
3: C1-N2-C3-N4 -90°; C5-C6-S7-H27 -103°; C6-C8-N9-C10 -131°; N9-C10-C12-C13 -58°; C16-C17-C18-C19 -20° | 0.019
4: C1-N2-C3-N4 74°; C5-C6-S7-H27 106°; C6-C8-N9-C10 131°; N9-C10-C12-C13 110°; C16-C17-C18-C19 -32° | 0.069
5: C1-N2-C3-N4 -43°; C5-C6-S7-H27 -138°; C6-C8-N9-C10 -52°; N9-C10-C12-C13 55°; C16-C17-C18-C19 18° | 0.198

### C=C[C@H]1CCC=C1Oc1ccccc1

1: C1-C2-C3-C4 120°; C6-C7-O8-C9 0°; C7-O8-C9-C10 -87° | 0.000
2: C1-C2-C3-C4 132°; C6-C7-O8-C9 6°; C7-O8-C9-C10 75° | 0.008
3: C1-C2-C3-C4 132°; C6-C7-O8-C9 -138°; C7-O8-C9-C10 -147° | 0.014
4: C1-C2-C3-C4 10°; C6-C7-O8-C9 6°; C7-O8-C9-C10 79° | 0.028
5: C1-C2-C3-C4 2°; C6-C7-O8-C9 8°; C7-O8-C9-C10 -114° | 0.037